Enthalpies of homolysis (computed, isolated molecules, 298.15 K, some bonds left out, ±1.8 kJ/mol):

**CSC(C)CO**

| bond | radicals formed | enthalpy of homolysis (kJ/mol) |
| --- | --- | --- |
| C-S | [CH3] + CC([S])CO | 308.4 |
| C-S | C[S] + C[CH]CO | 308.6 |
| C-C | C[CH]SC + [CH2]O | 338.8 |
| C-C | CS[CH]CO + [CH3] | 350.7 |
| C-H | CSC(C)[CH]O + [H] | 390.1 |
| C-H | CS[C](C)CO + [H] | 391.8 |
| C-H | [CH2]SC(C)CO + [H] | 392.8 |
| C-O | [CH2]C(C)SC + [OH] | 396.7 |
| C-H | [CH2]C(CO)SC + [H] | 420.3 |
| O-H | CSC(C)C[O] + [H] | 444.7 |

**CSC(CO)CCCl**

| bond | radicals formed | enthalpy of homolysis (kJ/mol) |
| --- | --- | --- |
| C-S | [CH3] + OCC([S])CCCl | 310.0 |
| C-S | C[S] + OC[CH]CCCl | 311.8 |
| C-C | CS[CH]CCCl + [CH2]O | 339.2 |
| C-C | CS[CH]CO + [CH2]CCl | 350.3 |
| C-Cl | [CH2]CC(CO)SC + [Cl] | 359.1 |
| C-C | [CH2]C(CO)SC + [CH2]Cl | 368.2 |
| C-H | CS[C](CO)CCCl + [H] | 393.2 |
| C-H | CSC([CH]O)CCCl + [H] | 394.2 |
| C-H | [CH2]SC(CO)CCCl + [H] | 394.2 |
| C-O | [CH2]C(CCCl)SC + [OH] | 398.4 |
| C-H | CSC([CH]CCl)CO + [H] | 409.5 |
| C-H | CSC(CO)C[CH]Cl + [H] | 409.9 |
| O-H | CSC(C[O])CCCl + [H] | 445.1 |

**CSCC(O)CO**

| bond | radicals formed | enthalpy of homolysis (kJ/mol) |
| --- | --- | --- |
| C-S | [CH3] + OCC(O)C[S] | 309.0 |
| C-S | C[S] + [CH2]C(O)CO | 314.8 |
| C-C | [CH2]SC + O[CH]CO | 337.1 |
| C-C | CSC[CH]O + [CH2]O | 351.9 |
| C-H | CSC[C](O)CO + [H] | 392.4 |
| C-H | [CH2]SCC(O)CO + [H] | 394.0 |
| C-H | CS[CH]C(O)CO + [H] | 394.9 |
| C-H | CSCC(O)[CH]O + [H] | 398.6 |
| C-O | [CH2]C(O)CSC + [OH] | 404.6 |
| C-O | CSC[CH]CO + [OH] | 404.7 |
| O-H | CSCC(O)C[O] + [H] | 447.0 |
| O-H | CSCC([O])CO + [H] | 453.9 |

**CSCCCO**

| bond | radicals formed | enthalpy of homolysis (kJ/mol) |
| --- | --- | --- |
| C-S | [CH3] + OCCC[S] | 309.7 |
| C-S | C[S] + [CH2]CCO | 311.1 |
| C-C | [CH2]SC + [CH2]CO | 348.3 |
| C-C | [CH2]CSC + [CH2]O | 363.7 |
| C-H | CS[CH]CCO + [H] | 387.4 |
| C-H | CSCC[CH]O + [H] | 393.9 |
| C-H | [CH2]SCCCO + [H] | 396.0 |
| C-O | [CH2]CCSC + [OH] | 400.0 |
| C-H | CSC[CH]CO + [H] | 410.1 |
| O-H | CSCCC[O] + [H] | 440.8 |

**N#CC(CO)CO**

| bond | radicals formed | enthalpy of homolysis (kJ/mol) |
| --- | --- | --- |
| C-C | N#C[CH]CO + [CH2]O | 337.6 |
| C-H | N#C[C](CO)CO + [H] | 390.0 |
| C-O | [CH2]C(C#N)CO + [OH] | 398.5 |
| C-H | N#CC([CH]O)CO + [H] | 399.4 |
| O-H | N#CC(C[O])CO + [H] | 441.6 |
| C-C | [C]#N + OC[CH]CO | 502.4 |

**N#CCC(Br)CO**

| bond | radicals formed | enthalpy of homolysis (kJ/mol) |
| --- | --- | --- |
| C-Br | N#CC[CH]CO + [Br] | 300.8 |
| C-C | [CH2]C#N + OC[CH]Br | 346.3 |
| C-C | N#CC[CH]Br + [CH2]O | 371.0 |
| C-H | N#CCC(Br)[CH]O + [H] | 389.2 |
| C-H | N#C[CH]C(Br)CO + [H] | 389.5 |
| C-O | [CH2]C(Br)CC#N + [OH] | 392.4 |
| C-H | N#CC[C](Br)CO + [H] | 418.0 |
| O-H | N#CCC(Br)C[O] + [H] | 447.3 |
| C-C | [C]#N + [CH2]C(Br)CO | 489.1 |

**NC(CO)CBr**

| bond | radicals formed | enthalpy of homolysis (kJ/mol) |
| --- | --- | --- |
| C-Br | [CH2]C(N)CO + [Br] | 299.9 |
| C-C | N[CH]CBr + [CH2]O | 319.2 |
| C-C | N[CH]CO + [CH2]Br | 355.8 |
| C-N | [NH2] + OC[CH]CBr | 357.1 |
| C-H | NC([CH]O)CBr + [H] | 390.5 |
| C-O | [CH2]C(N)CBr + [OH] | 404.4 |
| C-H | NC([CH]Br)CO + [H] | 416.0 |
| N-H | [NH]C(CO)CBr + [H] | 426.4 |
| O-H | NC(C[O])CBr + [H] | 446.0 |

**NC(CO)CC(F)(F)F**

| bond | radicals formed | enthalpy of homolysis (kJ/mol) |
| --- | --- | --- |
| C-C | N[CH]CC(F)(F)F + [CH2]O | 339.2 |
| C-C | N[CH]CO + [CH2]C(F)(F)F | 364.2 |
| C-N | [NH2] + OC[CH]CC(F)(F)F | 370.7 |
| C-H | N[C](CO)CC(F)(F)F + [H] | 382.6 |
| C-H | NC([CH]O)CC(F)(F)F + [H] | 395.8 |
| C-O | [CH2]C(N)CC(F)(F)F + [OH] | 405.6 |
| C-C | [CH2]C(N)CO + F[C](F)F | 422.1 |
| N-H | [NH]C(CO)CC(F)(F)F + [H] | 427.1 |
| C-H | NC([CH]C(F)(F)F)CO + [H] | 428.0 |
| O-H | NC(C[O])CC(F)(F)F + [H] | 446.4 |
| C-F | NC(CO)C[C](F)F + [F] | 533.2 |